Isomers, computed (isolated molecules, 298.15 K)

C13H21N3O (±0.3 kcal/mol):

isomer,enthalpy above the lowest of these (kcal/mol)
CC[C@@]1(Cn2cnnc2)C[C@@H](C)C[C@H]1C(C)=O,0.0
CC[C@@]1(Cn2cnnc2)C[C@H](C)C[C@@H]1C(C)=O,0.6
CC[C@@]1(Cn2cnnc2)C[C@@H](C)C[C@@H]1C(C)=O,0.6
CC[C@@]1(Cn2cnnc2)C[C@H](C)C[C@H]1C(C)=O,0.6

C7H10O3 (±0.2 kcal/mol):

isomer,enthalpy above the lowest of these (kcal/mol)
COC(=O)/C=C\CC(C)=O,0.0
COC(=O)/C=C/CC(C)=O,0.6

C9H19O2P (±0.2 kcal/mol):

isomer,enthalpy above the lowest of these (kcal/mol)
CP(C)C[C@@H](O)[C@H](O)C1CCC1,0.0
CP(C)C[C@@H](O)[C@@H](O)C1CCC1,0.2

C3H5ClN2O2S (±0.4 kcal/mol):

isomer,enthalpy above the lowest of these (kcal/mol)
O=C(O)NC(=S)NCCl,0.0
COC(=O)NC(=S)NCl,38.3
CC(=O)ONC(=S)NCl,79.3
C[C@@]1(N)S[C@@]1(Cl)[N+](=O)[O-],105.4

C9H14OS2 (±0.2 kcal/mol):

isomer,enthalpy above the lowest of these (kcal/mol)
C=CC[C@@H](C=C)S/C=C/[S@](C)=O,0.0
C=CC[C@@H](C=C)S/C=C/[S@@](C)=O,0.7
C=CC[C@@H](C=C)S/C=C\[S@@](C)=O,2.5
C=CC[C@@H](C=C)S/C=C\[S@](C)=O,2.7

C5H7NO2S (±0.19 kcal/mol):

isomer,enthalpy above the lowest of these (kcal/mol)
COC(=O)/N=C/C=C\S,0.0
COC(=O)/N=C/C=C/S,1.5
COC(=O)/N=C\C=C\S,3.5
COC(=O)/N=C\C=C/S,5.0

C9H15NS (±0.2 kcal/mol):

isomer,enthalpy above the lowest of these (kcal/mol)
C1CC[C@@H]2[C@H]3NCS[C@@]23CC1,0.0
C1CC[C@@H]2[C@@H]3NCS[C@]23CC1,12.6

C9H17NO2 (±0.5 kcal/mol):

isomer,enthalpy above the lowest of these (kcal/mol)
CC(=O)NC[C@@H](C=O)C(C)(C)C,0.0
CC(C)C[C@@H](C)C(=O)NCC=O,1.4
CC(=O)NC[C@@H](CC=O)C(C)C,1.7
C/N=C(/CC(C)(C)C)OC(C)=O,5.9
CC[C@@H](C(=O)NCCO)C1CC1,21.0